Reaction enthalpies from bond strengths (calculated, isolated molecules, 298.15 K, bond dissociation enthalpies in kcal/mol, ±0.6 kcal/mol)

CSc1cccnc1Cc1ccccc1 + hydrogen fluoride (F) -> fluoromethylbenzene (FCc1ccccc1) + 3-methylthiopyridine (CSc1cccnc1): ΔH 18.4 kcal/mol
  broken: C-C in CSc1cccnc1Cc1ccccc1 87.1, F-H in hydrogen fluoride (F) 136.3
  formed: C-F in fluoromethylbenzene (FCc1ccccc1) 98.9, C-H in 3-methylthiopyridine (CSc1cccnc1) 106.1

CSc1ncccc1NC(C)=O + water (O) -> CC(=O)Nc1cccnc1O + methanethiol (CS): ΔH 1.2 kcal/mol
  broken: C-S in CSc1ncccc1NC(C)=O 83.7, O-H in water (O) 118.6
  formed: C-O in CC(=O)Nc1cccnc1O 115.0, S-H in methanethiol (CS) 86.1